Conformers of N[C@@H]1C[C@H]2NCCC[C@H]2CS1 (calculated, isolated molecules, atoms numbered as in the SMILES, hydrogens last, from a machine-learned potential, ±0.4 kJ/mol)

{"conformer": "1", "shape": "H12-N1-C2-C3 61°; N1 on C2 equatorial; N5 on C4 axial; C8 on C9 equatorial; C3 on C4 equatorial; C10 on C9 axial", "relative_energy_kj_per_mol": 0.00}
{"conformer": "2", "shape": "H12-N1-C2-C3 -60°; N1 on C2 axial; N5 on C4 equatorial; C8 on C9 axial; C3 on C4 axial; C10 on C9 equatorial", "relative_energy_kj_per_mol": 3.77}
{"conformer": "3", "shape": "H12-N1-C2-C3 179°; N1 on C2 axial; N5 on C4 equatorial; C8 on C9 axial; C3 on C4 axial; C10 on C9 equatorial", "relative_energy_kj_per_mol": 4.55}
{"conformer": "4", "shape": "H12-N1-C2-C3 -174°; N1 on C2 equatorial; N5 on C4 axial; C8 on C9 equatorial; C3 on C4 equatorial; C10 on C9 axial", "relative_energy_kj_per_mol": 9.14}
{"conformer": "5", "shape": "H12-N1-C2-C3 68°; N1 on C2 axial; N5 on C4 equatorial; C8 on C9 axial; C3 on C4 axial; C10 on C9 equatorial", "relative_energy_kj_per_mol": 17.09}